Conformers (calculated, isolated molecules, atoms numbered as in the SMILES, hydrogens last, ±0.4 kJ/mol):

**Cc1cc(N)c(B(O)O)cc1NO**

{"conformer": "1", "shape": "C3-C4-N5-H18 26°; C4-C6-B7-O8 5°; C6-B7-O8-H20 -180°; C6-B7-O9-H21 -179°; C10-C11-N12-O13 110°; hydrogen bond N5-H···O8 2.03 Å", "relative_energy_kj_per_mol": 0.0}
{"conformer": "2", "shape": "C3-C4-N5-H18 -28°; C4-C6-B7-O8 -4°; C6-B7-O8-H20 180°; C6-B7-O9-H21 179°; C10-C11-N12-O13 23°; hydrogen bond N5-H···O8 2.03 Å", "relative_energy_kj_per_mol": 2.7}
{"conformer": "3", "shape": "C3-C4-N5-H18 -165°; C4-C6-B7-O8 -2°; C6-B7-O8-H20 -179°; C6-B7-O9-H21 -180°; C10-C11-N12-O13 -108°; hydrogen bond N5-H···O8 2.02 Å", "relative_energy_kj_per_mol": 6.9}
{"conformer": "4", "shape": "C3-C4-N5-H18 -133°; C4-C6-B7-O8 24°; C6-B7-O8-H20 2°; C6-B7-O9-H21 6°; C10-C11-N12-O13 -113°", "relative_energy_kj_per_mol": 10.0}
{"conformer": "5", "shape": "C3-C4-N5-H18 -161°; C4-C6-B7-O8 175°; C6-B7-O8-H20 178°; C6-B7-O9-H21 -179°; C10-C11-N12-O13 23°; hydrogen bond N5-H···O9 2.03 Å", "relative_energy_kj_per_mol": 10.7}

**OCC/C=N/Cc1ccc(Cl)cc1**

{"conformer": "1", "shape": "H14-O1-C2-C3 -63°; O1-C2-C3-C4 63°; C2-C3-C4-N5 -6°; C4-N5-C6-C7 123°; N5-C6-C7-C8 56°; hydrogen bond O1-H···N5 2.13 Å", "relative_energy_kj_per_mol": 0.0}
{"conformer": "2", "shape": "H14-O1-C2-C3 63°; O1-C2-C3-C4 -62°; C2-C3-C4-N5 5°; C4-N5-C6-C7 -120°; N5-C6-C7-C8 116°; hydrogen bond O1-H···N5 2.13 Å", "relative_energy_kj_per_mol": 0.0}
{"conformer": "3", "shape": "H14-O1-C2-C3 62°; O1-C2-C3-C4 -63°; C2-C3-C4-N5 9°; C4-N5-C6-C7 120°; N5-C6-C7-C8 52°; hydrogen bond O1-H···N5 2.10 Å", "relative_energy_kj_per_mol": 0.1}
{"conformer": "4", "shape": "H14-O1-C2-C3 -178°; O1-C2-C3-C4 62°; C2-C3-C4-N5 110°; C4-N5-C6-C7 114°; N5-C6-C7-C8 -95°", "relative_energy_kj_per_mol": 14.0}

**OCC/C=N\Cc1ccc(Cl)cc1**

{"conformer": "1", "shape": "H14-O1-C2-C3 68°; O1-C2-C3-C4 -67°; C2-C3-C4-N5 94°; C4-N5-C6-C7 -125°; N5-C6-C7-C8 126°", "relative_energy_kj_per_mol": 0.0}
{"conformer": "2", "shape": "H14-O1-C2-C3 50°; O1-C2-C3-C4 56°; C2-C3-C4-N5 -125°; C4-N5-C6-C7 77°; N5-C6-C7-C8 35°", "relative_energy_kj_per_mol": 4.0}
{"conformer": "3", "shape": "H14-O1-C2-C3 68°; O1-C2-C3-C4 -64°; C2-C3-C4-N5 102°; C4-N5-C6-C7 84°; N5-C6-C7-C8 38°", "relative_energy_kj_per_mol": 4.4}
{"conformer": "4", "shape": "H14-O1-C2-C3 -77°; O1-C2-C3-C4 -178°; C2-C3-C4-N5 -104°; C4-N5-C6-C7 72°; N5-C6-C7-C8 -131°", "relative_energy_kj_per_mol": 6.2}

**C[C@@H](F)Cc1ccc(Cl)cc1**

{"conformer": "1", "shape": "C1-C2-C4-C5 67°; C2-C4-C5-C6 76°", "relative_energy_kj_per_mol": 0.0}
{"conformer": "2", "shape": "C1-C2-C4-C5 177°; C2-C4-C5-C6 -99°", "relative_energy_kj_per_mol": 1.0}